Electron affinities of radicals (calculated, isolated molecules, 298.15 K, ±0.02 eV)

radical,anion,electron affinity (eV)
NC(=O)[C]1CCCCC1N,NC(=O)[C-]1CCCCC1N,1.468
CP(C)COC=C[CH]C#N,CP(C)COC=C[CH-]C#N,1.601
O=C(OCCO)[C](O)CO,O=C(OCCO)[C-](O)CO,1.974
[N-]=[N+]=CC(=O)[CH]Cc1ccccc1,[N-]=[N+]=CC(=O)[CH-]Cc1ccccc1,2.121
CC(=O)N(C(=O)CC[O])C1(F)SCOC1(Cl)C=CC(F)F,CC(=O)N(C(=O)CC[O-])C1(F)SCOC1(Cl)C=CC(F)F,2.815
CC(=O)N(C(=O)[CH]CO)C1(F)SCOC1(Cl)C=CC(F)F,CC(=O)N(C(=O)[CH-]CO)C1(F)SCOC1(Cl)C=CC(F)F,2.922
[NH]C(=O)C1CCCCC1N,[NH-]C(=O)C1CCCCC1N,3.042
[O]C(CO)C(=O)OCCO,O=C(OCCO)C([O-])CO,3.157
[CH2]C(=O)N(C(=O)CCO)C1(F)SCOC1(Cl)C=CC(F)F,[CH2-]C(=O)N(C(=O)CCO)C1(F)SCOC1(Cl)C=CC(F)F,3.176
[O]CC(O)C(=O)OCCO,O=C(OCCO)C(O)C[O-],3.340